## Isomers, calculated (isolated molecules, 298.15 K)

### C12H17NO (±0.6 kcal/mol)

isomer: enthalpy above the lowest of these (kcal/mol)
- COc1cccc(/C=C/CN(C)C)c1: 47.9
- COC/C=C/c1cccc(N(C)C)c1: 50.2
- CN(C)C/C=C/c1cccc(CO)c1: 42.0
- CNC(=O)c1cccc(C(C)(C)C)c1: 0.0
- CN(C)c1cccc(/C=C/CCO)c1: 38.8

### C7H8O4S (±0.2 kcal/mol)

- C#C[C@@H](O)/C=C\C(=O)S(C)(=O)=O: 2.2
- C#C[C@@H](O)/C=C/C(=O)S(C)(=O)=O: 0.0

### C8H17N3O (±0.2 kcal/mol)

- CN(C)[C@@H]1CCC[C@H](C(N)=O)N1: 0.0
- CN(C)[C@@H]1CCC[C@@H](C(N)=O)N1: 1.4

### C10H18O2S (±0.2 kcal/mol)

- CS(=O)(=O)[C@H]1CC[C@@H](C2CC2)CC1: 1.3
- CS(=O)(=O)[C@H]1CC[C@H](C2CC2)CC1: 0.0

### C16H31FO2S (±0.3 kcal/mol)

- CC[C@@H]1C[C@@](F)(S(C)(=O)=O)CC[C@H]1[C@@H](C)CC(C)(C)C: 0.0
- CC[C@@H]1C[C@](F)(S(C)(=O)=O)CC[C@@H]1[C@@H](C)CC(C)(C)C: 4.5
- CC[C@@H]1C[C@@](F)(S(C)(=O)=O)CC[C@@H]1[C@H](C)CC(C)(C)C: 2.5

### C9H14O (±0.2 kcal/mol)

- CC[C@@H]1CCC=C[C@H]1C=O: 0.0
- CC[C@@H]1CCC=C[C@@H]1C=O: 0.4